Calculated tautomeric equilibria (gas phase, 298.15 K, from a machine-learned potential, ±1.7 kJ/mol):

tautomer A: tautomer B; ΔH (A to B) (kJ/mol); ΔG (A to B) (kJ/mol)
- NC1=NN=CC1=CNO: Nc1[nH]ncc1C=NO; -108.6; -108.9
- N=C1NN=CC1C=NO: Nc1[nH]ncc1C=NO; -87.9; -86.9
- N=c1[nH][nH]cc1CN=O: Nc1[nH]ncc1C=NO; -172.2; -170.5
- Nc1cccc(NC(O)=Cc2ccccc2)c1: Nc1cccc(NC(=O)Cc2ccccc2)c1; -89.2; -90.0
- Nc1cccc(N=C(O)Cc2ccccc2)c1: Nc1cccc(NC(=O)Cc2ccccc2)c1; -48.9; -50.9